Vibrations, calculated (gas phase, harmonic):

CC(=O)[C@]1(C(C)C)Cc2nn[nH]c2[C@H]1COc1cccc(Cl)c1, C17H20ClN3O2:

Harmonic vibrations (cm^-1): 17, 29, 42, 60, 69, 87, 101, 128, 155, 173, 183, 192, 204, 220, 228, 242, 248, 277, 285, 306, 318, 359, 367, 402, 413, 444, 450, 462, 464, 490, 573, 581, 584, 586, 621, 632, 692, 701, 712, 720, 731, 753, 778, 799, 849, 876, 882, 894, 910, 938, 967, 974, 982, 992, 1011, 1013, 1021, 1034, 1042, 1075, 1086, 1093, 1100, 1118, 1123, 1144, 1167, 1180, 1187, 1189, 1215, 1228, 1236, 1258, 1263, 1281, 1291, 1316, 1337, 1341, 1353, 1375, 1381, 1394, 1408, 1413, 1420, 1432, 1473, 1473, 1487, 1494, 1500, 1509, 1512, 1516, 1518, 1525, 1541, 1622, 1629, 1645, 1752, 3010, 3016, 3033, 3037, 3045, 3046, 3078, 3109, 3111, 3119, 3120, 3122, 3130, 3138, 3164, 3195, 3216, 3221, 3226, 3672
Zero-point energy: 919.2 kJ/mol
Entropy at 298.15 K (vibrations below 60 cm^-1 counted as 60): 632.7 J/(mol K)
Rotational constants (GHz): 0.441, 0.121, 0.106

C#CC[C@H](C#N)CS, C6H7NS:

Harmonic vibrations (cm^-1): 52, 102, 123, 172, 207, 256, 298, 335, 376, 494, 536, 601, 651, 668, 693, 787, 849, 928, 973, 996, 1076, 1100, 1197, 1252, 1291, 1317, 1350, 1385, 1471, 1480, 2179, 2292, 2696, 3056, 3066, 3080, 3112, 3137, 3462
Zero-point energy: 293.7 kJ/mol
Entropy at 298.15 K (vibrations below 60 cm^-1 counted as 60): 394.4 J/(mol K)
Rotational constants (GHz): 2.122, 1.287, 0.899

CN[C@H]1CCCO[C@@H]1NC(C)(C)C, C10H22N2O:

Harmonic vibrations (cm^-1): 30, 70, 81, 98, 140, 192, 217, 224, 258, 265, 279, 293, 298, 338, 354, 383, 402, 415, 443, 460, 488, 514, 598, 602, 717, 780, 818, 855, 881, 914, 930, 945, 956, 960, 970, 987, 1004, 1037, 1054, 1056, 1098, 1121, 1140, 1160, 1179, 1197, 1214, 1230, 1253, 1260, 1274, 1282, 1314, 1322, 1340, 1360, 1379, 1394, 1402, 1404, 1408, 1412, 1428, 1459, 1480, 1483, 1485, 1491, 1493, 1498, 1506, 1508, 1511, 1514, 1521, 1529, 1536, 2970, 2977, 3005, 3016, 3029, 3030, 3032, 3037, 3040, 3083, 3086, 3093, 3104, 3104, 3107, 3112, 3117, 3123, 3124, 3124, 3508, 3521
Zero-point energy: 844.7 kJ/mol
Entropy at 298.15 K (vibrations below 60 cm^-1 counted as 60): 492.4 J/(mol K)
Rotational constants (GHz): 1.109, 0.584, 0.443